Calculated bond lengths and angles (gas phase, atoms numbered as in the SMILES, hydrogens last):

**COc1ccc(/C=C\[C@@H](O)OC(C)=O)cc1**

{"bond": "C1-O2", "length_angstrom": 1.415}
{"bond": "O2-C3", "length_angstrom": 1.358}
{"bond": "C3:C4", "length_angstrom": 1.391}
{"bond": "C4:C5", "length_angstrom": 1.394}
{"bond": "C5:C6", "length_angstrom": 1.393}
{"bond": "C6-C7", "length_angstrom": 1.469}
{"bond": "C7=C8", "length_angstrom": 1.338}
{"bond": "C8-C9", "length_angstrom": 1.489}
{"bond": "C9-O10", "length_angstrom": 1.385}
{"bond": "C9-O11", "length_angstrom": 1.458}
{"bond": "O11-C12", "length_angstrom": 1.342}
{"bond": "C12-C13", "length_angstrom": 1.498}
{"bond": "C12=O14", "length_angstrom": 1.210}
{"bond": "C6:C15", "length_angstrom": 1.403}
{"bond": "C15:C16", "length_angstrom": 1.381}
{"bond": "C16:C3", "length_angstrom": 1.397}
{"bond": "C1-H17", "length_angstrom": 1.085}
{"bond": "C1-H18", "length_angstrom": 1.091}
{"bond": "C1-H19", "length_angstrom": 1.091}
{"bond": "C4-H20", "length_angstrom": 1.079}
{"bond": "C5-H21", "length_angstrom": 1.081}
{"bond": "C7-H22", "length_angstrom": 1.084}
{"bond": "C8-H23", "length_angstrom": 1.082}
{"bond": "C9-H24", "length_angstrom": 1.090}
{"bond": "O10-H25", "length_angstrom": 0.963}
{"bond": "C13-H26", "length_angstrom": 1.089}
{"bond": "C13-H27", "length_angstrom": 1.084}
{"bond": "C13-H28", "length_angstrom": 1.087}
{"bond": "C15-H29", "length_angstrom": 1.082}
{"bond": "C16-H30", "length_angstrom": 1.080}

{"angle": "C1-O2-C3", "value_degrees": 116.9}
{"angle": "O2-C3-C4", "value_degrees": 124.5}
{"angle": "O2-C3-C16", "value_degrees": 115.8}
{"angle": "C4-C3-C16", "value_degrees": 119.7}
{"angle": "C3-C4-C5", "value_degrees": 119.6}
{"angle": "C4-C5-C6", "value_degrees": 121.5}
{"angle": "C5-C6-C7", "value_degrees": 123.1}
{"angle": "C5-C6-C15", "value_degrees": 117.8}
{"angle": "C7-C6-C15", "value_degrees": 119.1}
{"angle": "C6-C7-C8", "value_degrees": 127.7}
{"angle": "C7-C8-C9", "value_degrees": 125.6}
{"angle": "C8-C9-O10", "value_degrees": 108.3}
{"angle": "C8-C9-O11", "value_degrees": 107.4}
{"angle": "O10-C9-O11", "value_degrees": 110.4}

**COc1ccc(/C=C\[C@@H](O)OC(F)(F)F)cc1**

{"bond": "C1-O2", "length_angstrom": 1.415}
{"bond": "O2-C3", "length_angstrom": 1.356}
{"bond": "C3:C4", "length_angstrom": 1.398}
{"bond": "C4:C5", "length_angstrom": 1.380}
{"bond": "C5:C6", "length_angstrom": 1.403}
{"bond": "C6-C7", "length_angstrom": 1.467}
{"bond": "C7=C8", "length_angstrom": 1.339}
{"bond": "C8-C9", "length_angstrom": 1.493}
{"bond": "C9-O10", "length_angstrom": 1.392}
{"bond": "C9-O11", "length_angstrom": 1.443}
{"bond": "O11-C12", "length_angstrom": 1.341}
{"bond": "C12-F13", "length_angstrom": 1.339}
{"bond": "C12-F14", "length_angstrom": 1.322}
{"bond": "C12-F15", "length_angstrom": 1.333}
{"bond": "C6:C16", "length_angstrom": 1.395}
{"bond": "C16:C17", "length_angstrom": 1.394}
{"bond": "C17:C3", "length_angstrom": 1.391}
{"bond": "C1-H18", "length_angstrom": 1.091}
{"bond": "C1-H19", "length_angstrom": 1.091}
{"bond": "C1-H20", "length_angstrom": 1.084}
{"bond": "C4-H21", "length_angstrom": 1.080}
{"bond": "C5-H22", "length_angstrom": 1.082}
{"bond": "C7-H23", "length_angstrom": 1.084}
{"bond": "C8-H24", "length_angstrom": 1.083}
{"bond": "C9-H25", "length_angstrom": 1.088}
{"bond": "O10-H26", "length_angstrom": 0.961}
{"bond": "C16-H27", "length_angstrom": 1.081}
{"bond": "C17-H28", "length_angstrom": 1.079}

{"angle": "C1-O2-C3", "value_degrees": 117.0}
{"angle": "O2-C3-C4", "value_degrees": 115.8}
{"angle": "O2-C3-C17", "value_degrees": 124.5}
{"angle": "C4-C3-C17", "value_degrees": 119.7}
{"angle": "C3-C4-C5", "value_degrees": 119.9}
{"angle": "C4-C5-C6", "value_degrees": 121.4}
{"angle": "C5-C6-C7", "value_degrees": 118.5}
{"angle": "C5-C6-C16", "value_degrees": 117.9}
{"angle": "C7-C6-C16", "value_degrees": 123.6}
{"angle": "C6-C7-C8", "value_degrees": 128.1}
{"angle": "C7-C8-C9", "value_degrees": 125.2}
{"angle": "C8-C9-O10", "value_degrees": 114.1}
{"angle": "C8-C9-O11", "value_degrees": 105.2}
{"angle": "O10-C9-O11", "value_degrees": 110.1}

**COc1ccc(/C=C/[C@@H](O)S)cc1**

{"bond": "C1-O2", "length_angstrom": 1.414}
{"bond": "O2-C3", "length_angstrom": 1.359}
{"bond": "C3:C4", "length_angstrom": 1.399}
{"bond": "C4:C5", "length_angstrom": 1.380}
{"bond": "C5:C6", "length_angstrom": 1.404}
{"bond": "C6-C7", "length_angstrom": 1.465}
{"bond": "C7=C8", "length_angstrom": 1.337}
{"bond": "C8-C9", "length_angstrom": 1.491}
{"bond": "C9-O10", "length_angstrom": 1.404}
{"bond": "C9-S11", "length_angstrom": 1.831}
{"bond": "C6:C12", "length_angstrom": 1.392}
{"bond": "C12:C13", "length_angstrom": 1.394}
{"bond": "C13:C3", "length_angstrom": 1.390}
{"bond": "C1-H14", "length_angstrom": 1.091}
{"bond": "C1-H15", "length_angstrom": 1.091}
{"bond": "C1-H16", "length_angstrom": 1.085}
{"bond": "C4-H17", "length_angstrom": 1.080}
{"bond": "C5-H18", "length_angstrom": 1.081}
{"bond": "C7-H19", "length_angstrom": 1.083}
{"bond": "C8-H20", "length_angstrom": 1.082}
{"bond": "C9-H21", "length_angstrom": 1.095}
{"bond": "O10-H22", "length_angstrom": 0.960}
{"bond": "S11-H23", "length_angstrom": 1.339}
{"bond": "C12-H24", "length_angstrom": 1.082}
{"bond": "C13-H25", "length_angstrom": 1.078}

{"angle": "C1-O2-C3", "value_degrees": 116.7}
{"angle": "O2-C3-C4", "value_degrees": 115.8}
{"angle": "O2-C3-C13", "value_degrees": 124.6}
{"angle": "C4-C3-C13", "value_degrees": 119.6}
{"angle": "C3-C4-C5", "value_degrees": 120.3}
{"angle": "C4-C5-C6", "value_degrees": 121.2}
{"angle": "C5-C6-C7", "value_degrees": 123.4}
{"angle": "C5-C6-C12", "value_degrees": 117.6}
{"angle": "C7-C6-C12", "value_degrees": 119.0}
{"angle": "C6-C7-C8", "value_degrees": 126.1}
{"angle": "C7-C8-C9", "value_degrees": 123.5}
{"angle": "C8-C9-O10", "value_degrees": 110.0}
{"angle": "C8-C9-S11", "value_degrees": 111.1}
{"angle": "O10-C9-S11", "value_degrees": 112.3}

**COc1ccc(/C=C\[C@@H](O)S)cc1**

{"bond": "C1-O2", "length_angstrom": 1.415}
{"bond": "O2-C3", "length_angstrom": 1.358}
{"bond": "C3:C4", "length_angstrom": 1.397}
{"bond": "C4:C5", "length_angstrom": 1.381}
{"bond": "C5:C6", "length_angstrom": 1.403}
{"bond": "C6-C7", "length_angstrom": 1.468}
{"bond": "C7=C8", "length_angstrom": 1.340}
{"bond": "C8-C9", "length_angstrom": 1.497}
{"bond": "C9-O10", "length_angstrom": 1.407}
{"bond": "C9-S11", "length_angstrom": 1.831}
{"bond": "C6:C12", "length_angstrom": 1.393}
{"bond": "C12:C13", "length_angstrom": 1.394}
{"bond": "C13:C3", "length_angstrom": 1.391}
{"bond": "C1-H14", "length_angstrom": 1.091}
{"bond": "C1-H15", "length_angstrom": 1.085}
{"bond": "C1-H16", "length_angstrom": 1.091}
{"bond": "C4-H17", "length_angstrom": 1.080}
{"bond": "C5-H18", "length_angstrom": 1.082}
{"bond": "C7-H19", "length_angstrom": 1.084}
{"bond": "C8-H20", "length_angstrom": 1.085}
{"bond": "C9-H21", "length_angstrom": 1.086}
{"bond": "O10-H22", "length_angstrom": 0.962}
{"bond": "S11-H23", "length_angstrom": 1.339}
{"bond": "C12-H24", "length_angstrom": 1.082}
{"bond": "C13-H25", "length_angstrom": 1.079}

{"angle": "C1-O2-C3", "value_degrees": 116.9}
{"angle": "O2-C3-C4", "value_degrees": 115.8}
{"angle": "O2-C3-C13", "value_degrees": 124.5}
{"angle": "C4-C3-C13", "value_degrees": 119.7}
{"angle": "C3-C4-C5", "value_degrees": 120.0}
{"angle": "C4-C5-C6", "value_degrees": 121.4}
{"angle": "C5-C6-C7", "value_degrees": 118.9}
{"angle": "C5-C6-C12", "value_degrees": 117.8}
{"angle": "C7-C6-C12", "value_degrees": 123.2}
{"angle": "C6-C7-C8", "value_degrees": 127.9}
{"angle": "C7-C8-C9", "value_degrees": 126.8}
{"angle": "C8-C9-O10", "value_degrees": 111.9}
{"angle": "C8-C9-S11", "value_degrees": 107.7}
{"angle": "O10-C9-S11", "value_degrees": 111.6}